## Conformers (computed, gas phase, atoms numbered as in the SMILES, hydrogens last, ±0.1 kcal/mol)

### CCO[C@@H]1NC[C@@H]2SCC[C@@]23S[C@H](C(N)=O)[C@H]13

conformer: shape | relative energy (kcal/mol)
- 1: C1-C2-O3-C4 -177°; C2-O3-C4-N5 -109°; S12-C13-C14-N15 15°; C13-C14-N15-H33 -5°; O3 on C4 axial; S8 on C7 equatorial; C10 on C11 axial; S12 on C11 equatorial; C13 on C17 equatorial | 0.00
- 2: C1-C2-O3-C4 177°; C2-O3-C4-N5 -68°; S12-C13-C14-N15 -114°; C13-C14-N15-H33 3°; O3 on C4 axial; S8 on C7 equatorial; C10 on C11 axial; S12 on C11 equatorial; C13 on C17 equatorial; hydrogen bond N15-H···O3 1.88 Å | 0.83
- 3: C1-C2-O3-C4 -78°; C2-O3-C4-N5 -65°; S12-C13-C14-N15 -115°; C13-C14-N15-H33 5°; O3 on C4 axial; S8 on C7 equatorial; C10 on C11 axial; S12 on C11 equatorial; C13 on C17 equatorial; hydrogen bond N15-H···O3 1.87 Å | 1.86
- 4: C1-C2-O3-C4 72°; C2-O3-C4-N5 -101°; S12-C13-C14-N15 13°; C13-C14-N15-H33 178°; O3 on C4 axial; S8 on C7 equatorial; C10 on C11 axial; S12 on C11 equatorial; C13 on C17 equatorial | 2.57
- 5: C1-C2-O3-C4 -175°; C2-O3-C4-N5 -118°; S12-C13-C14-N15 0°; C13-C14-N15-H33 2° | 3.45

### CCO[C@@H]1NC[C@@H]2SCC[C@]23S[C@@H](C(N)=O)[C@@H]13

- 1: C1-C2-O3-C4 -179°; C2-O3-C4-N5 -69°; S12-C13-C14-N15 -57°; C13-C14-N15-H33 175° | 0.00
- 2: C1-C2-O3-C4 -175°; C2-O3-C4-N5 -62°; S12-C13-C14-N15 154°; C13-C14-N15-H33 6°; hydrogen bond N15-H···O3 2.27 Å | 0.53
- 3: C1-C2-O3-C4 -170°; C2-O3-C4-N5 61°; S12-C13-C14-N15 150°; C13-C14-N15-H33 172°; hydrogen bond N15-H···O3 2.25 Å | 0.98
- 4: C1-C2-O3-C4 180°; C2-O3-C4-N5 -157°; S12-C13-C14-N15 -54°; C13-C14-N15-H33 176° | 1.58
- 5: C1-C2-O3-C4 84°; C2-O3-C4-N5 -144°; S12-C13-C14-N15 -42°; C13-C14-N15-H33 178° | 1.63

### CCO[C@@H]1NC[C@@H]2SCC[C@]23S[C@H](C(N)=O)[C@@H]13

- 1: C1-C2-O3-C4 -179°; C2-O3-C4-N5 -64°; S12-C13-C14-N15 -123°; C13-C14-N15-H33 -177°; hydrogen bond N15-H···O3 1.95 Å | 0.00
- 2: C1-C2-O3-C4 -69°; C2-O3-C4-N5 -58°; S12-C13-C14-N15 -121°; C13-C14-N15-H33 -10°; hydrogen bond N15-H···O3 1.95 Å | 1.35
- 3: C1-C2-O3-C4 -174°; C2-O3-C4-N5 -161°; S12-C13-C14-N15 -24°; C13-C14-N15-H33 -174° | 2.07
- 4: C1-C2-O3-C4 -178°; C2-O3-C4-N5 -76°; S12-C13-C14-N15 -128°; C13-C14-N15-H33 -5°; hydrogen bond N15-H···O3 2.02 Å | 2.75
- 5: C1-C2-O3-C4 70°; C2-O3-C4-N5 -96°; S12-C13-C14-N15 -127°; C13-C14-N15-H33 -178°; hydrogen bond N15-H···O3 2.00 Å | 3.47

### CC(=O)ON1C[C@@H](S(C)(=O)=O)CC1=O

- 1: C1-C2-O4-N5 -175°; C2-O4-N5-C6 -106°; C6-C7-S8-C9 63° | 0.00
- 2: C1-C2-O4-N5 175°; C2-O4-N5-C6 105°; C6-C7-S8-C9 -174° | 1.80
- 3: C1-C2-O4-N5 174°; C2-O4-N5-C6 89°; C6-C7-S8-C9 -63° | 2.13
- 4: C1-C2-O4-N5 174°; C2-O4-N5-C6 110°; C6-C7-S8-C9 66° | 3.68
- 5: C1-C2-O4-N5 1°; C2-O4-N5-C6 133°; C6-C7-S8-C9 -176° | 4.90

### COC/C=N\C(=O)CP(C)C

- 1: C1-O2-C3-C4 95°; O2-C3-C4-N5 3°; C4-N5-C6-O7 -96°; N5-C6-C8-P9 92°; C6-C8-P9-C10 -48° | 0.00
- 2: C1-O2-C3-C4 178°; O2-C3-C4-N5 158°; C4-N5-C6-O7 63°; N5-C6-C8-P9 -94°; C6-C8-P9-C10 -59° | 0.54
- 3: C1-O2-C3-C4 -73°; O2-C3-C4-N5 153°; C4-N5-C6-O7 64°; N5-C6-C8-P9 88°; C6-C8-P9-C10 179° | 0.85
- 4: C1-O2-C3-C4 180°; O2-C3-C4-N5 165°; C4-N5-C6-O7 67°; N5-C6-C8-P9 93°; C6-C8-P9-C10 77° | 0.89
- 5: C1-O2-C3-C4 -72°; O2-C3-C4-N5 146°; C4-N5-C6-O7 70°; N5-C6-C8-P9 -94°; C6-C8-P9-C10 45° | 1.07

### COC(=O)n1cnc(C#N)c1OCCCc1nn[nH]n1

- 1: C1-O2-C3-O4 -2°; O2-C3-N5-C6 170°; C8-C11-O12-C13 15°; C11-O12-C13-C14 71°; O12-C13-C14-C15 62° | 0.00
- 2: C1-O2-C3-O4 -2°; O2-C3-N5-C6 162°; C8-C11-O12-C13 15°; C11-O12-C13-C14 158°; O12-C13-C14-C15 -81° | 0.59
- 3: C1-O2-C3-O4 3°; O2-C3-N5-C6 -9°; C8-C11-O12-C13 13°; C11-O12-C13-C14 71°; O12-C13-C14-C15 73° | 0.89
- 4: C1-O2-C3-O4 0°; O2-C3-N5-C6 1°; C8-C11-O12-C13 -34°; C11-O12-C13-C14 -143°; O12-C13-C14-C15 54° | 1.35
- 5: C1-O2-C3-O4 1°; O2-C3-N5-C6 -177°; C8-C11-O12-C13 58°; C11-O12-C13-C14 -178°; O12-C13-C14-C15 60° | 1.93